**Isomers, computed (gas phase, 298.15 K, machine-learned potential, ±0.3 kcal/mol)**

**C7H11NO**

| isomer | ΔH relative to the lowest isomer listed (kcal/mol) |
| --- | --- |
| C=CCC[C@](C)(O)C#N | 0.2 |
| C#CCC[C@H](N)[C@@H]1CO1 | 50.4 |
| C=CC[C@](O)(C#N)CC | 0.0 |
| C[C@](O)(C#N)C1CCC1 | 4.4 |

**C14H25NO**

| isomer | ΔH relative to the lowest isomer listed (kcal/mol) |
| --- | --- |
| C1CC[C@H]2[C@@H]3CCCCN[C@H]3CO[C@H]2CC1 | 2.6 |
| C1CC[C@H]2[C@H]3CCCCN[C@H]3CO[C@H]2CC1 | 2.8 |
| C1CC[C@H]2[C@H]3CCCCN[C@@H]3CO[C@H]2CC1 | 0.0 |
| C1CC[C@H]2[C@H]3CCCCN[C@H]3CO[C@@H]2CC1 | 4.5 |